**Bonds broken and formed, computed (isolated molecules, 298.15 K, bond dissociation enthalpies in kJ/mol, ±2 kJ/mol)**

O=Cc1ccc(C=O)nn1 + CCl → CC=O + O=Cc1ccc(Cl)nn1: ΔH 3 kJ/mol
  broken: C-C in O=Cc1ccc(C=O)nn1 395, C-Cl in CCl 350
  formed: C-C in CC=O 353, C-Cl in O=Cc1ccc(Cl)nn1 389

O=Cc1ccc(F)nn1 + [H][H] → F + O=Cc1cccnn1: ΔH -67 kJ/mol
  broken: F-C in O=Cc1ccc(F)nn1 526, H-H in [H][H] 435
  formed: F-H in F 570, C-H in O=Cc1cccnn1 458

O=[N+]([O-])c1ccc(Br)nn1 + ClCl → O=[N+]([O-])c1nnc(Br)cc1Cl + Cl: ΔH -96 kJ/mol
  broken: C-H in O=[N+]([O-])c1ccc(Br)nn1 478, Cl-Cl in ClCl 242
  formed: C-Cl in O=[N+]([O-])c1nnc(Br)cc1Cl 385, H-Cl in Cl 431

O=[N+]([O-])c1ccc(Cc2ccccc2)nn1 + Br → BrCc1ccccc1 + O=[N+]([O-])c1cccnn1: ΔH 41 kJ/mol
  broken: C-C in O=[N+]([O-])c1ccc(Cc2ccccc2)nn1 383, Br-H in Br 365
  formed: C-Br in BrCc1ccccc1 245, C-H in O=[N+]([O-])c1cccnn1 462